## Computed conformers of ONCc1nn[nH]n1 (isolated molecules, atoms numbered as in the SMILES, hydrogens last, machine-learned potential, ±0.4 kJ/mol)

conformer  shape                                                                                energy above the lowest (kJ/mol)
1          H9-O1-N2-C3 125°; O1-N2-C3-C4 56°; N2-C3-C4-N5 55°                                   0.0
2          H9-O1-N2-C3 -123°; O1-N2-C3-C4 -56°; N2-C3-C4-N5 135°                                2.4
3          H9-O1-N2-C3 93°; O1-N2-C3-C4 -77°; N2-C3-C4-N5 24°                                   2.5
4          H9-O1-N2-C3 -125°; O1-N2-C3-C4 -167°; N2-C3-C4-N5 60°                                2.6
5          H9-O1-N2-C3 -53°; O1-N2-C3-C4 67°; N2-C3-C4-N5 126°; hydrogen bond O1-H···N8 2.12 Å  11.6